Reaction thermochemistry (computed, isolated molecules, 298.15 K, ±1.7 to 5 kJ/mol)

reaction,heat of reaction (kJ/mol),Gibbs energy of reaction (kJ/mol)
N=CCC(N)Cl + Cl ⇌ N=CCCN + ClCl,146.9,145.7
N=CC(Cl)CN + Cl ⇌ N=CCCN + ClCl,125.3,122.9
CC=N + CCN ⇌ N=CCCN + C,-15.6,-5.7
NCCCN ⇌ N=CCCN + [H][H],90.7,54.5
C=N + CCCN ⇌ N=CCCN + C,-38.7,-30.0
NS(=O)(=O)c1nccc([N+](=O)[O-])c1Oc1nccc2ccccc12 + O ⇌ NS(=O)(=O)c1ncccc1Oc1nccc2ccccc12 + O[N+](=O)[O-],96.5,88.9
NS(=O)(=O)c1ncccc1Oc1nc([N+](=O)[O-])cc2ccccc12 + O ⇌ NS(=O)(=O)c1ncccc1Oc1nccc2ccccc12 + O[N+](=O)[O-],125.8,119.0
NS(=O)(=O)c1ncccc1Oc1nccc2ccc(Cl)cc12 + Cl ⇌ NS(=O)(=O)c1ncccc1Oc1nccc2ccccc12 + ClCl,120.3,117.6
NS(=O)(=O)c1ncccc1Oc1ncc(Cl)c2ccccc12 + Cl ⇌ NS(=O)(=O)c1ncccc1Oc1nccc2ccccc12 + ClCl,118.7,115.8
O=CCCC(O)S ⇌ O=CCC=CS + O,49.9,3.7
CC=CS + CC=O ⇌ O=CCC=CS + C,-9.0,2.0
O=C(O)CC=CS + O ⇌ O=CCC=CS + OO,370.0,364.0
O=CCCCS ⇌ O=CCC=CS + [H][H],121.3,86.1
COC(O)CC=CS ⇌ O=CCC=CS + CO,55.5,3.4
O=CCC1CC=CCC1S ⇌ O=CCC=CS + C=CC=C,166.6,106.1
O=CCC(Br)C(S)Br ⇌ O=CCC=CS + BrBr,107.9,59.6
O=CCC(Br)CS ⇌ O=CCC=CS + Br,72.0,27.2
C#CC + CNS(=O)(=O)C[N+](=O)[O-] ⇌ C#CCNS(=O)(=O)C[N+](=O)[O-] + C,-4.8,3.0
C#C + CCNS(=O)(=O)C[N+](=O)[O-] ⇌ C#CCNS(=O)(=O)C[N+](=O)[O-] + C,-17.3,-15.0
C=CCNS(=O)(=O)C[N+](=O)[O-] ⇌ C#CCNS(=O)(=O)C[N+](=O)[O-] + [H][H],177.2,140.4
C#CC(Cl)NS(=O)(=O)C[N+](=O)[O-] + Cl ⇌ C#CCNS(=O)(=O)C[N+](=O)[O-] + ClCl,110.5,107.9
C#CCNS(=O)(=O)C(Cl)[N+](=O)[O-] + Cl ⇌ C#CCNS(=O)(=O)C[N+](=O)[O-] + ClCl,82.6,82.1
C#CCNS(=O)(=O)CN + 2 O ⇌ C#CCNS(=O)(=O)C[N+](=O)[O-] + 3 [H][H],466.5,455.3
CC#CCC1CC1 + CC1CC1 ⇌ C(#CCC1CC1)CC1CC1 + C,-11.1,2.4
CCCCC#CCC1CC1 ⇌ C(#CCC1CC1)CC1CC1 + [H][H],152.1,120.0
C(=CCC1CC1)CC1CC1 ⇌ C(#CCC1CC1)CC1CC1 + [H][H],161.0,123.9
C#CCC1CC1 + CCC1CC1 ⇌ C(#CCC1CC1)CC1CC1 + C,-27.1,-17.9
ClC1(CC#CCC2CC2)CC1 + Cl ⇌ C(#CCC1CC1)CC1CC1 + ClCl,126.4,124.5
CC(C)CC#CCC1CC1 ⇌ C(#CCC1CC1)CC1CC1 + [H][H],161.9,129.4
ClC(C#CCC1CC1)C1CC1 + Cl ⇌ C(#CCC1CC1)CC1CC1 + ClCl,117.5,117.1
N + O=C(O)CC#CCS ⇌ NC(=O)CC#CCS + O,-18.0,-18.0
NC(=O)CC=CCS ⇌ NC(=O)CC#CCS + [H][H],166.9,128.4
NC(=O)C(Cl)C#CCS + Cl ⇌ NC(=O)CC#CCS + ClCl,93.6,91.7
C#CCC(N)=O + CCS ⇌ NC(=O)CC#CCS + C,-21.0,-14.2
CC#CCC(N)=O + CS ⇌ NC(=O)CC#CCS + C,-6.0,4.9
NC(=O)CC#CC(S)Cl + Cl ⇌ NC(=O)CC#CCS + ClCl,103.2,100.1